Calculated positions (Å), a relaxed molecule. Atoms in the order of the SMILES, hydrogens last

## C=CC[C@@H](C#N)OC(C)=O

Positions:
C1 -1.93 -0.84 -1.38
C2 -1.02 0.12 -1.53
C3 -0.92 1.30 -0.62
C4 0.41 1.32 0.13
C5 0.51 2.50 1.00
N6 0.57 3.44 1.66
O7 0.52 0.17 0.97
C8 1.31 -0.84 0.50
C9 1.27 -2.00 1.43
O10 1.94 -0.76 -0.52
H11 -2.66 -0.80 -0.58
H12 -1.98 -1.68 -2.06
H13 -0.30 0.06 -2.33
H14 -1.73 1.30 0.11
H15 -0.98 2.23 -1.19
H16 1.25 1.32 -0.57
H17 0.24 -2.37 1.51
H18 1.92 -2.78 1.06
H19 1.58 -1.69 2.43

Bonds of each atom but hydrogen, with their lengths:
C1: C2 1.33, H11 1.08, H12 1.08
C2: C1 1.33, C3 1.49, H13 1.08
C3: C2 1.49, C4 1.53, H14 1.09, H15 1.09
C4: C3 1.53, C5 1.47, O7 1.43, H16 1.09
C5: C4 1.47, N6 1.15
N6: C5 1.15
O7: C4 1.43, C8 1.37
C8: O7 1.37, C9 1.49, O10 1.20
C9: C8 1.49, H17 1.10, H18 1.08, H19 1.09
O10: C8 1.20